**Bond dissociation enthalpies (calculated, isolated molecules, 298.15 K, from a machine-learned potential, ±0.02 eV)**

CN(C)CNS(=O)(=O)CC(C)(C)C:

bond: radicals formed; bond dissociation enthalpy (eV)
C-N: [CH3] (methyl radical) + C[N]CNS(=O)(=O)CC(C)(C)C; 3.541
C-N: C[N]C + [CH2]NS(=O)(=O)CC(C)(C)C; 3.396
C-N: [CH2]N(C)C + CC(C)(C)CS([NH])(=O)=O; 3.629
N-S: CN(C)C[NH] + CC(C)(C)C[S](=O)=O; 3.244
C-S: CN(C)CN[S](=O)=O + [CH2]C(C)(C)C; 3.224
C-C: [CH2]S(=O)(=O)NCN(C)C + C[C](C)C (tert-butyl radical); 3.856
C-C: C[C](C)CS(=O)(=O)NCN(C)C + [CH3] (methyl radical); 3.651
C-H: [CH2]N(C)CNS(=O)(=O)CC(C)(C)C + [H] (hydrogen atom); 4.116
C-H: CN(C)[CH]NS(=O)(=O)CC(C)(C)C + [H] (hydrogen atom); 3.986
N-H: CN(C)C[N]S(=O)(=O)CC(C)(C)C + [H] (hydrogen atom); 4.385
C-H: CN(C)CNS(=O)(=O)[CH]C(C)(C)C + [H] (hydrogen atom); 4.346
C-H: [CH2]C(C)(C)CS(=O)(=O)NCN(C)C + [H] (hydrogen atom); 4.458

C#CC(C=C)NC=CC=C:

C-C: [C]#C + C=C[CH]NC=CC=C; 4.334
C-C: C#C[CH]NC=CC=C + [CH]=C (vinyl radical); 3.477
C-N: C#C[CH]C=C + C=CC=C[NH]; 1.819
C-N: C#CC([NH])C=C + [CH]=CC=C; 4.425
C-C: [CH]=CNC(C#C)C=C + [CH]=C (vinyl radical); 5.132
C-H: [C]#CC(C=C)NC=CC=C + [H] (hydrogen atom); 5.744
C-H: C#C[C](C=C)NC=CC=C + [H] (hydrogen atom); 3.053
C-H: C#CC([C]=C)NC=CC=C + [H] (hydrogen atom); 4.787
C-H: [CH]=CC(C#C)NC=CC=C + [H] (hydrogen atom); 4.861
N-H: C#CC(C=C)[N]C=CC=C + [H] (hydrogen atom); 3.461
C-H: C#CC(C=C)N[C]=CC=C + [H] (hydrogen atom); 4.655
C-H: C#CC(C=C)NC=[C]C=C + [H] (hydrogen atom); 4.583
C-H: C#CC(C=C)NC=C[C]=C + [H] (hydrogen atom); 4.380
C-H: [CH]=CC=CNC(C#C)C=C + [H] (hydrogen atom); 4.881